**Computed reaction thermochemistry (isolated molecules, 298.15 K, ±0.03 to 0.05 eV)**

| reaction | type | heat of reaction (eV) | ΔG (eV) |
| --- | --- | --- | --- |
| C#CC(S)NC(=O)c1ccccc1 + water (O) → C#CC(N)S + benzoic acid (O=C(O)c1ccccc1) | hydrolysis of the C(=O)-N bond | 0.206 | 0.121 |
| C#CC(S)NC(=O)c1ccccc1 + hydrogen ([H][H]) → C=CC(S)NC(=O)c1ccccc1 | hydrogenation of the C#C bond to C=C | -1.885 | -1.494 |
| NCc1cccc(C(F)(F)F)c1 + chlorine (ClCl) → NC(Cl)c1cccc(C(F)(F)F)c1 + hydrogen chloride (Cl) | chlorination of a saturated carbon | -1.458 | -1.408 |
| NCc1cccc(C(F)(F)F)c1 + chlorine (ClCl) → NCc1cccc(C(F)(F)F)c1Cl + hydrogen chloride (Cl) | chlorination of the aromatic ring | -1.142 | -1.096 |
| CSCN(CSc1ccc2ccccc2c1)c1nnc(N(C)C)o1 + chlorine (ClCl) → CSCN(CSc1ccc2ccccc2c1)c1nnc(N(C)CCl)o1 + hydrogen chloride (Cl) | chlorination of a saturated carbon | -1.391 | -1.335 |
| CSCN(CSc1ccc2ccccc2c1)c1nnc(N(C)C)o1 + chlorine (ClCl) → CSCN(CSc1ccc2cc(Cl)ccc2c1)c1nnc(N(C)C)o1 + hydrogen chloride (Cl) | chlorination of the aromatic ring | -1.314 | -1.272 |
| CC(C)(C)c1ccccc1SCC=O + water (O) → CC(C)(C)c1ccccc1SCC(O)O | hydration of the carbonyl group | -0.333 | 0.184 |
| CC(C)(C)c1ccccc1SCC=O + chlorine (ClCl) → CC(C)(C)c1ccccc1SC(Cl)C=O + hydrogen chloride (Cl) | chlorination of a saturated carbon | -1.136 | -1.096 |
| Nc1cnc(O)cn1 + nitric acid (O[N+](=O)[O-]) → Nc1ncc(O)nc1[N+](=O)[O-] + water (O) | nitration of the aromatic ring with nitric acid | -1.296 | -1.239 |
| Nc1cnc(O)cn1 + chlorine (ClCl) → Nc1cnc(O)c(Cl)n1 + hydrogen chloride (Cl) | chlorination of the aromatic ring | -1.253 | -1.230 |
| C=Cc1ccc(C=O)s1 + methane (C) → C=Cc1ccc(C)s1 + formaldehyde (C=O) | exchange of groups with methane | 0.558 | 0.486 |
| C=Cc1ccc(C=O)s1 + hydrogen peroxide (OO) → C=Cc1ccc(C(=O)O)s1 + water (O) | oxidation of the C(=O)-H group with hydrogen peroxide | -3.737 | -3.678 |
| CCNC(=O)c1cccc(S)c1 + nitric acid (O[N+](=O)[O-]) → CCNC(=O)c1cc(S)ccc1[N+](=O)[O-] + water (O) | nitration of the aromatic ring with nitric acid | -1.096 | -1.029 |
| CCNC(=O)c1cccc(S)c1 + chlorine (ClCl) → O=C(NCCCl)c1cccc(S)c1 + hydrogen chloride (Cl) | chlorination of a saturated carbon | -1.262 | -1.222 |
| ClCOCc1ccccc1 + chlorine (ClCl) → ClCOCc1ccc(Cl)cc1 + hydrogen chloride (Cl) | chlorination of the aromatic ring | -1.269 | -1.245 |
| ClCOCc1ccccc1 + water (O) → OCOCc1ccccc1 + hydrogen chloride (Cl) | exchange of chlorine for hydroxyl | 0.074 | 0.090 |
| CS(=O)CC(=O)NCCC(=O)O + chlorine (ClCl) → CS(=O)CC(=O)NCC(Cl)C(=O)O + hydrogen chloride (Cl) | chlorination of a saturated carbon | -1.044 | -1.036 |
| CS(=O)CC(=O)NCCC(=O)O + methane (C) → CCS(C)=O + O=CNCCC(=O)O | exchange of groups with methane | 0.455 | 0.305 |
| O=[N+]([O-])C1CCC2CCOCC2N1 + chlorine (ClCl) → O=[N+]([O-])C1CCC2CCOCC2(Cl)N1 + hydrogen chloride (Cl) | chlorination of a saturated carbon | -1.194 | -1.166 |
| O=[N+]([O-])C1CCC2CCOCC2N1 + 3 hydrogen ([H][H]) → NC1CCC2CCOCC2N1 + 2 water (O) | reduction of the nitro group with hydrogen | -4.419 | -4.277 |
| CC(=O)NC1CNC(=O)C1 + methane (C) → ethane (CC) + O=CNC1CNC(=O)C1 | exchange of groups with methane | 0.395 | 0.386 |
| CC(=O)NC1CNC(=O)C1 + chlorine (ClCl) → CC(=O)NC1CNC(=O)C1Cl + hydrogen chloride (Cl) | chlorination of a saturated carbon | -1.181 | -1.150 |
| CC(C)(C)C(CO)CCC#N → CC(C)(C)C(C=O)CCC#N + hydrogen ([H][H]) | loss of hydrogen from the alcohol | 0.663 | 0.279 |
| CC(C)(C)C(CO)CCC#N + methane (C) → neopentane (CC(C)(C)C) + N#CCCCCO | exchange of groups with methane | -0.009 | -0.063 |